Calculated reaction energies (gas phase, 298.15 K, from a machine-learned potential, ±0.03 eV)

{"reaction": "O=CCC(=S)OCC1CC1 + C → C=O + CCC(=S)OCC1CC1", "reaction_enthalpy_ev": 0.372}
{"reaction": "O=CCC(=S)OCC1CC1 + CN → CN=CCC(=S)OCC1CC1 + O", "reaction_enthalpy_ev": -0.232}
{"reaction": "O=CCC(=S)OCC1CC1 + [H][H] → CCCCOC(=S)CC=O", "reaction_enthalpy_ev": -1.570}
{"reaction": "O=CCC(=S)OCC1CC1 + C → CCC=O + S=COCC1CC1", "reaction_enthalpy_ev": 0.262}
{"reaction": "O=CCC(=S)OCC1CC1 + CO → COC(O)CC(=S)OCC1CC1", "reaction_enthalpy_ev": -0.582}
{"reaction": "O=CCC(=S)OCC1CC1 + O → OC(O)CC(=S)OCC1CC1", "reaction_enthalpy_ev": -0.400}
{"reaction": "O=CCC(=S)OCC1CC1 + [H][H] → CC(C)COC(=S)CC=O", "reaction_enthalpy_ev": -1.659}
{"reaction": "O=CCC(=S)OCC1CC1 + [H][H] → OCCC(=S)OCC1CC1", "reaction_enthalpy_ev": -0.842}